Acidities (calculated, gas phase, 298.15 K, from a machine-learned potential, ±0.4 kcal/mol)

**CN=NCOC(C)=O**

| ion formed | atom | deprotonation enthalpy (kcal/mol) |
| --- | --- | --- |
| [CH2-]C(=O)OCN=NC | C | 367.8 |

**CC(CC=O)S(C)=O**

| ion formed | atom | deprotonation enthalpy (kcal/mol) |
| --- | --- | --- |
| CC([CH-]C=O)S(C)=O | C | 344.8 |
| [CH2-]S(=O)C(C)CC=O | C | 368.1 |
| C[C-](CC=O)S(C)=O | C | 369.1 |

**CCC[N+](=O)[O-]**

| ion formed | atom | deprotonation enthalpy (kcal/mol) |
| --- | --- | --- |
| CC[CH-][N+](=O)[O-] | C | 356.6 |

**COCC(=O)F**

| ion formed | atom | deprotonation enthalpy (kcal/mol) |
| --- | --- | --- |
| CO[CH-]C(=O)F | C | 359.7 |